Geometry and vibrations (calculated, isolated molecules, Å, at the energy minimum):

CN[C@@]12NC[C@@H](Cl)C[C@H]1CCC[C@H]2OC, C11H21ClN2O:

Frequencies (harmonic, cm-1): 56, 78, 83, 114, 141, 168, 194, 209, 220, 236, 259, 286, 315, 326, 341, 362, 396, 419, 438, 464, 505, 518, 562, 576, 605, 719, 760, 774, 822, 858, 873, 899, 917, 934, 963, 986, 1009, 1047, 1048, 1087, 1103, 1107, 1128, 1135, 1148, 1153, 1159, 1171, 1174, 1187, 1211, 1212, 1230, 1232, 1253, 1256, 1280, 1307, 1315, 1346, 1352, 1367, 1373, 1380, 1388, 1393, 1408, 1415, 1462, 1476, 1479, 1483, 1487, 1494, 1500, 1503, 1504, 1506, 1517, 1518, 1536, 2983, 3003, 3012, 3013, 3024, 3027, 3028, 3037, 3050, 3063, 3071, 3082, 3087, 3088, 3093, 3101, 3111, 3113, 3136, 3548, 3574
Zero-point energy: 202.2 kcal/mol
Entropy at 298.15 K (vibrations below 60 cm^-1 counted as 60): 506.3 J/(mol K)
Rotational constants (GHz): 0.905, 0.354, 0.305

36
C11H21ClN2O
H -2.27 -0.14 1.19
O -0.40 1.77 1.53
N 1.57 0.59 -0.04
H -2.88 1.37 0.55
C -0.85 3.11 1.57
H 1.66 -0.40 2.42
H -3.52 -0.56 -0.92
H 0.79 -1.97 -2.75
C -1.49 -1.19 -1.35
H 1.77 1.13 0.80
H -0.50 3.54 2.50
C 2.64 -0.36 -0.33
H -0.05 0.23 -2.01
C 0.65 -0.82 2.42
H 2.71 -1.17 0.40
Cl 3.64 -2.14 -2.10
H -0.43 3.68 0.73
C -0.08 -0.61 -1.31
H -1.57 -2.05 -0.68
C -0.76 1.10 0.33
H -0.01 -0.12 2.94
C 0.99 -1.61 -1.74
H -1.70 -1.56 -2.35
C -2.52 -0.12 -0.97
C 0.26 -0.02 0.07
H -1.94 3.18 1.53
H 0.99 -2.47 -1.07
C 2.36 -0.95 -1.70
N 0.25 -1.11 1.04
H 2.43 -0.17 -2.45
H 3.58 0.18 -0.35
H -0.66 1.81 -0.50
H 0.68 -1.76 2.97
H -0.63 -1.59 1.04
C -2.18 0.56 0.36
H -2.55 0.63 -1.75

CN[C@@]12NC[C@H](Cl)C[C@@H]1CCC[C@@H]2OC, C11H21ClN2O:

Frequencies (harmonic, cm-1): 53, 79, 99, 121, 151, 170, 176, 188, 211, 235, 286, 302, 319, 332, 358, 365, 394, 430, 443, 477, 528, 560, 567, 595, 631, 721, 748, 798, 830, 856, 876, 886, 933, 936, 961, 977, 994, 1036, 1048, 1061, 1103, 1106, 1114, 1125, 1148, 1150, 1166, 1179, 1182, 1188, 1191, 1217, 1228, 1234, 1265, 1294, 1299, 1313, 1328, 1349, 1355, 1377, 1378, 1389, 1393, 1396, 1408, 1412, 1463, 1468, 1479, 1482, 1486, 1488, 1494, 1500, 1504, 1506, 1518, 1521, 1536, 2968, 2982, 3002, 3003, 3010, 3025, 3040, 3044, 3046, 3070, 3074, 3080, 3090, 3098, 3102, 3104, 3117, 3127, 3135, 3514, 3541
Zero-point energy: 202.5 kcal/mol
Entropy at 298.15 K (vibrations below 60 cm^-1 counted as 60): 501.6 J/(mol K)
Rotational constants (GHz): 0.836, 0.405, 0.366

36
C11H21ClN2O
H 3.10 0.39 -0.70
C -0.32 -0.09 -0.24
H 0.88 0.47 2.97
H -0.66 1.44 -1.53
C 2.20 0.33 1.26
H 2.88 0.10 -2.88
H -0.02 -1.26 1.53
C -1.65 0.08 1.88
H 0.62 1.69 1.74
H -3.35 1.36 1.63
H 2.98 0.94 1.72
H 1.67 -0.38 -4.09
H -1.42 -2.64 0.59
H 1.89 1.65 -0.42
H 2.19 -1.54 -2.84
H -0.07 -2.84 -0.53
H -2.86 0.82 -0.58
H -1.73 -3.07 -1.08
C 1.97 -0.49 -3.05
H -2.42 2.53 -0.42
H -2.33 -0.73 1.60
H -1.59 0.10 2.97
H 1.35 -1.32 -0.73
C -0.26 -0.22 1.29
C 0.85 0.64 1.89
H 2.46 -0.71 1.44
O 0.90 -0.03 -2.26
C -2.15 1.52 -0.13
H -1.21 -0.98 -1.80
Cl -1.66 2.83 2.23
N -0.78 1.26 -0.54
C 1.07 -0.27 -0.87
C 2.14 0.60 -0.24
C -1.09 -2.47 -0.43
C -2.30 1.37 1.37
N -1.27 -1.07 -0.79

CN[C@@]12NC[C@@H](NO)C[C@@]1(O)CNC[C@@H]2C, C10H22N4O2:

Frequencies (harmonic, cm-1): 66, 100, 118, 146, 154, 180, 191, 211, 233, 239, 256, 294, 308, 322, 352, 358, 367, 372, 391, 438, 448, 473, 489, 510, 535, 551, 579, 601, 668, 688, 761, 847, 862, 878, 902, 910, 917, 931, 954, 972, 995, 1007, 1034, 1048, 1065, 1082, 1113, 1127, 1131, 1136, 1164, 1169, 1171, 1177, 1189, 1200, 1203, 1237, 1258, 1277, 1300, 1315, 1320, 1328, 1334, 1363, 1367, 1373, 1398, 1410, 1416, 1418, 1428, 1460, 1472, 1479, 1488, 1493, 1497, 1500, 1502, 1503, 1508, 1512, 1517, 1531, 2972, 2993, 2993, 3001, 3036, 3044, 3048, 3065, 3068, 3083, 3084, 3099, 3104, 3107, 3120, 3134, 3452, 3495, 3544, 3549, 3737, 3841
Zero-point energy: 214.7 kcal/mol
Entropy at 298.15 K (vibrations below 60 cm^-1 counted as 60): 508.6 J/(mol K)
Rotational constants (GHz): 0.861, 0.407, 0.368

38
C10H22N4O2
H 0.22 3.84 -1.03
H 2.50 -0.61 1.87
N -1.21 0.08 1.18
O 0.82 -0.06 -1.88
C 1.52 -0.74 1.41
H -2.10 0.50 3.00
H 1.11 -3.33 1.62
H -1.24 -0.77 -2.73
O 1.94 -4.12 0.06
C -1.49 -0.59 -1.67
C -1.23 0.81 2.43
H -2.11 0.17 0.72
C 0.25 -1.88 -0.40
H -0.53 -2.23 0.28
H -0.81 1.78 -2.49
H 2.82 -4.49 0.18
C 1.57 -1.83 0.36
N -2.28 0.62 -1.47
N 1.91 -3.07 1.04
H 1.27 1.30 1.42
H -1.27 1.90 2.33
H -0.35 0.57 3.03
N 1.14 0.53 0.78
H -2.06 -1.44 -1.31
H 1.23 3.10 0.21
C -0.55 1.95 -0.36
H 0.33 -2.57 -1.24
H -1.15 2.43 0.42
H 0.82 -1.04 2.20
H 2.39 -1.62 -0.33
H -2.09 2.69 -1.67
C -0.20 0.53 0.21
H 1.26 2.48 -1.45
H -3.03 0.65 -2.15
C -1.44 1.81 -1.60
C -0.15 -0.51 -0.94
H 1.56 0.27 -1.35
C 0.61 2.88 -0.67

CN[C@@]12NC[C@@H](NO)C[C@@]1(O)CNC[C@H]2C, C10H22N4O2:

Frequencies (harmonic, cm-1): 63, 97, 100, 120, 166, 171, 191, 218, 244, 259, 274, 286, 314, 331, 340, 359, 378, 392, 396, 418, 460, 474, 498, 520, 566, 587, 615, 633, 666, 683, 740, 790, 842, 867, 888, 906, 909, 933, 943, 971, 990, 1006, 1030, 1062, 1077, 1092, 1102, 1122, 1130, 1140, 1142, 1161, 1169, 1181, 1185, 1201, 1209, 1232, 1250, 1279, 1301, 1309, 1320, 1331, 1338, 1364, 1374, 1375, 1382, 1406, 1415, 1434, 1445, 1454, 1476, 1486, 1488, 1489, 1492, 1494, 1504, 1506, 1509, 1522, 1531, 1548, 2958, 2990, 3014, 3033, 3036, 3039, 3043, 3050, 3075, 3080, 3082, 3106, 3112, 3113, 3128, 3139, 3449, 3518, 3551, 3585, 3670, 3696
Zero-point energy: 214.6 kcal/mol
Entropy at 298.15 K (vibrations below 60 cm^-1 counted as 60): 509.1 J/(mol K)
Rotational constants (GHz): 0.894, 0.406, 0.339

38
C10H22N4O2
H 0.47 -0.55 3.84
H -2.38 0.58 -1.54
C 0.34 0.20 -2.15
C -2.44 1.12 -0.59
C 1.72 1.03 -0.22
H -1.63 -0.10 2.63
N -0.38 -0.72 -1.27
H 2.74 1.13 0.16
C 0.99 0.03 0.65
H 0.31 1.35 2.23
H 1.94 0.66 2.47
H 2.37 -0.35 -1.72
H -3.21 -1.00 1.02
O 1.74 -1.17 0.58
H -3.31 0.77 -0.05
H 1.58 -1.62 1.42
H 3.14 0.33 -3.68
N 2.30 1.62 -2.49
H -0.45 -2.24 0.83
H -2.59 2.18 -0.80
C -1.07 -1.36 0.99
C 1.74 0.55 -1.67
H 0.10 -1.61 -1.27
H -1.36 -1.80 3.07
C 0.93 0.45 2.12
O 2.59 1.12 -3.80
H -0.23 1.13 -2.23
C -2.51 -1.74 0.63
N 0.40 -0.70 2.85
H -0.62 1.77 -0.01
N -1.22 0.99 0.22
H 0.38 -0.23 -3.15
H -2.75 -2.70 1.09
H 1.26 2.02 -0.18
C -0.99 -0.97 2.46
H 3.19 1.90 -2.10
C -0.46 -0.25 0.11
H -2.64 -1.82 -0.44